**Calculated isomers of C5H7NO2 (isolated molecules, 298.15 K, from a machine-learned potential, ±0.4 kcal/mol)**

| isomer | ΔH relative to the lowest isomer listed (kcal/mol) |
| --- | --- |
| CC(=O)[C@@H]1CNC1=O | 0.0 |
| NC(=O)[C@@H]1C=COC1 | 0.6 |
| Cc1coc(CO)n1 | 2.8 |
| C#C[C@@H](N)CC(=O)O | 21.0 |
| C#C[C@@H](N)C(=O)OC | 34.9 |
| N#CCC1COOC1 | 65.7 |